Computed positions (Å), relaxed molecules. Atoms in the order of the SMILES, hydrogens last

atom x y z
N1 -1.041 -3.896 1.825
C2 -0.259 -2.844 1.346
C3 0.972 -2.548 1.933
C4 1.710 -1.461 1.487
C5 1.250 -0.649 0.457
C6 0.019 -0.950 -0.114
O7 -0.484 -0.245 -1.185
C8 -0.366 1.125 -1.188
C9 -0.521 1.888 -0.035
C10 -0.463 3.274 -0.129
C11 -0.260 3.894 -1.357
C12 -0.111 3.117 -2.501
C13 -0.160 1.731 -2.421
C14 -0.735 -2.030 0.318
H15 -1.691 -4.270 1.153
H16 -0.517 -4.627 2.276
H17 1.346 -3.168 2.738
H18 2.666 -1.246 1.943
H19 1.827 0.192 0.104
H20 -0.686 1.403 0.916
H21 -0.586 3.869 0.765
H22 -0.219 4.971 -1.422
H23 0.046 3.589 -3.460
H24 -0.047 1.109 -3.297
H25 -1.690 -2.223 -0.151

Bonds of each atom but hydrogen, with their lengths:
N1: C2 1.396, H15 1.007, H16 1.006
C2: N1 1.396, C3 1.396, C14 1.395
C3: C2 1.396, C4 1.387, H17 1.083
C4: C3 1.387, C5 1.390, H18 1.081
C5: C4 1.390, C6 1.390, H19 1.079
C6: C5 1.390, O7 1.377, C14 1.386
O7: C6 1.377, C8 1.375
C8: O7 1.375, C9 1.391, C13 1.389
C9: C8 1.391, C10 1.390, H20 1.080
C10: C9 1.390, C11 1.391, H21 1.081
C11: C10 1.391, C12 1.391, H22 1.080
C12: C11 1.391, C13 1.389, H23 1.080
C13: C8 1.389, C12 1.389, H24 1.080
C14: C2 1.395, C6 1.386, H25 1.081

Aromatic bonds: C2:C3, C2:C14, C3:C4, C4:C5, C5:C6, C6:C14, C8:C9, C8:C13, C9:C10, C10:C11, C11:C12, C12:C13

SMILES: Nc1cccc(Oc2ccccc2)c1


atom x y z
C1 0.789 3.190 -0.652
S2 -0.510 2.951 -1.877
C3 -1.177 1.397 -1.292
C4 -0.252 0.221 -1.437
O5 0.858 0.198 -1.872
O6 -0.922 -0.921 -1.020
C7 -0.260 -2.050 -0.603
O8 -0.815 -3.105 -0.689
C9 1.049 -1.860 0.109
S10 0.867 -0.899 1.650
C11 -0.499 -1.828 2.350
O12 0.332 0.436 1.288
H13 1.561 2.434 -0.760
H14 1.210 4.175 -0.839
H15 0.375 3.156 0.354
H16 -1.451 1.453 -0.239
H17 -2.084 1.188 -1.860
H18 1.769 -1.309 -0.486
H19 1.437 -2.839 0.383
H20 -0.703 -1.379 3.318
H21 -0.206 -2.869 2.471
H22 -1.371 -1.741 1.705

Bonds of each atom but hydrogen, with their lengths:
C1: S2 1.801, H13 1.086, H14 1.087, H15 1.088
S2: C1 1.801, C3 1.789
C3: S2 1.789, C4 1.503, H16 1.090, H17 1.090
C4: C3 1.503, O5 1.192, O6 1.388
O5: C4 1.192
O6: C4 1.388, C7 1.374
C7: O6 1.374, O8 1.195, C9 1.502
O8: C7 1.195
C9: C7 1.502, S10 1.825, H18 1.084, H19 1.088
S10: C9 1.825, C11 1.794, O12 1.483
C11: S10 1.794, H20 1.086, H21 1.088, H22 1.088
O12: S10 1.483

Double bonds: C4=O5, C7=O8, S10=O12

SMILES: CSCC(=O)OC(=O)C[S@](C)=O


atom x y z
F1 1.421 -0.892 3.031
C2 0.579 -0.165 2.247
F3 0.404 1.027 2.882
C4 1.184 0.054 0.906
C5 0.575 -0.339 -0.184
C6 -0.076 -0.694 -1.258
Si7 -1.254 0.480 -2.097
H8 -0.380 -0.676 2.207
H9 2.147 0.547 0.874
H10 0.091 -1.692 -1.653
H11 -1.235 1.757 -1.366
H12 -2.615 -0.091 -2.091
H13 -0.839 0.685 -3.497

Bonds of each atom but hydrogen, with their lengths:
F1: C2 1.361
C2: F1 1.361, F3 1.362, C4 1.487, H8 1.087
F3: C2 1.362
C4: C2 1.487, C5 1.309, H9 1.082
C5: C4 1.309, C6 1.305
C6: C5 1.305, Si7 1.863, H10 1.086
Si7: C6 1.863, H11 1.472, H12 1.476, H13 1.475

Double bonds: C4=C5, C5=C6

SMILES: FC(F)C=C=C[SiH3]


atom x y z
O1 -2.354 -2.499 2.345
C2 -2.509 -3.179 1.359
O3 -3.290 -4.283 1.358
C4 -1.906 -2.945 0.040
C5 -1.083 -1.900 -0.150
C6 -0.456 -1.605 -1.416
C7 0.382 -0.569 -1.648
C8 0.813 0.421 -0.685
C9 1.653 1.417 -1.012
C10 2.124 2.483 -0.106
C11 1.294 3.737 0.061
C12 1.447 2.771 1.200
H13 -3.639 -4.362 2.254
H14 -2.148 -3.638 -0.754
H15 -0.896 -1.258 0.702
H16 -0.685 -2.275 -2.235
H17 0.782 -0.460 -2.649
H18 0.453 0.347 0.333
H19 2.023 1.463 -2.033
H20 3.192 2.653 -0.132
H21 0.341 3.758 -0.445
H22 1.812 4.682 0.114
H23 2.071 3.060 2.031
H24 0.583 2.182 1.467

Bonds of each atom but hydrogen, with their lengths:
O1: C2 1.208
C2: O1 1.208, O3 1.352, C4 1.469
O3: C2 1.352, H13 0.965
C4: C2 1.469, C5 1.344, H14 1.081
C5: C4 1.344, C6 1.443, H15 1.083
C6: C5 1.443, C7 1.353, H16 1.083
C7: C6 1.353, C8 1.447, H17 1.083
C8: C7 1.447, C9 1.343, H18 1.082
C9: C8 1.343, C10 1.476, H19 1.087
C10: C9 1.476, C11 1.513, C12 1.499, H20 1.082
C11: C10 1.513, C12 1.501, H21 1.079, H22 1.079
C12: C10 1.499, C11 1.501, H23 1.079, H24 1.079

Double bonds: O1=C2, C4=C5, C6=C7, C8=C9

C4=C5 E: C2 and C6 on opposite sides
C6=C7 Z: C5 and C8 on the same side
C8=C9 E: C7 and C10 on opposite sides

SMILES: O=C(O)/C=C/C=C\C=C\C1CC1


atom x y z
C1 2.352 -1.360 -0.075
C2 1.484 -0.153 -0.318
O3 1.668 0.909 0.259
N4 0.470 -0.334 -1.200
C5 -0.554 0.672 -1.407
C6 -1.726 0.602 -0.431
C7 -1.362 0.967 1.002
C8 -0.720 -0.135 1.798
O9 -0.705 -1.300 1.474
H10 2.014 -1.834 0.847
H11 2.296 -2.086 -0.882
H12 3.379 -1.034 0.059
H13 0.271 -1.275 -1.486
H14 -0.925 0.563 -2.426
H15 -0.065 1.642 -1.330
H16 -2.166 -0.397 -0.453
H17 -2.488 1.298 -0.789
H18 -0.698 1.832 1.038
H19 -2.260 1.245 1.567
H20 -0.267 0.181 2.752

Bonds of each atom but hydrogen, with their lengths:
C1: C2 1.506, H10 1.090, H11 1.087, H12 1.086
C2: C1 1.506, O3 1.223, N4 1.356
O3: C2 1.223
N4: C2 1.356, C5 1.450, H13 1.003
C5: N4 1.450, C6 1.527, H14 1.090, H15 1.089
C6: C5 1.527, C7 1.523, H16 1.092, H17 1.092
C7: C6 1.523, C8 1.503, H18 1.091, H19 1.097
C8: C7 1.503, O9 1.209, H20 1.102
O9: C8 1.209

Double bonds: C2=O3, C8=O9

SMILES: CC(=O)NCCCC=O


atom x y z
C1 0.457 -2.109 0.790
C2 1.275 -1.770 -0.221
C3 2.718 -2.178 -0.210
C4 0.773 -0.988 -1.364
S5 1.753 -0.574 -2.606
C6 -0.673 -0.538 -1.371
C7 -0.929 0.617 -0.427
C8 -1.979 0.570 0.486
C9 -2.238 1.635 1.342
C10 -1.430 2.760 1.280
Cl11 -1.737 4.092 2.342
C12 -0.379 2.835 0.375
C13 -0.136 1.763 -0.473
H14 0.832 -2.684 1.625
H15 -0.582 -1.821 0.822
H16 2.962 -2.771 -1.090
H17 3.366 -1.303 -0.233
H18 2.936 -2.758 0.685
H19 -0.917 -0.237 -2.388
H20 -1.324 -1.372 -1.108
H21 -2.611 -0.308 0.533
H22 -3.053 1.594 2.049
H23 0.237 3.721 0.339
H24 0.680 1.820 -1.181

Bonds of each atom but hydrogen, with their lengths:
C1: C2 1.344, H14 1.081, H15 1.079
C2: C1 1.344, C3 1.500, C4 1.473
C3: C2 1.500, H16 1.089, H17 1.089, H18 1.089
C4: C2 1.473, S5 1.635, C6 1.514
S5: C4 1.635
C6: C4 1.514, C7 1.514, H19 1.088, H20 1.090
C7: C6 1.514, C8 1.392, C13 1.394
C8: C7 1.392, C9 1.391, H21 1.083
C9: C8 1.391, C10 1.386, H22 1.080
C10: C9 1.386, Cl11 1.731, C12 1.389
Cl11: C10 1.731
C12: C10 1.389, C13 1.388, H23 1.080
C13: C7 1.394, C12 1.388, H24 1.082

Double bonds: C1=C2, C4=S5
Aromatic bonds: C7:C8, C7:C13, C8:C9, C9:C10, C10:C12, C12:C13

SMILES: C=C(C)C(=S)Cc1ccc(Cl)cc1